## Electron affinities of radicals, computed (isolated molecules, 298.15 K, machine-learned potential, ±0.02 eV)

radical: anion, electron affinity (eV)
CS(=O)[C]1C=CC=CC=C1: CS(=O)[C-]1C=CC=CC=C1, 1.317
[NH]CNC(=O)c1cccc(C(=O)O)c1: [NH-]CNC(=O)c1cccc(C(=O)O)c1, 1.625
O=C[CH]C1CCC1: O=C[CH-]C1CCC1, 1.801
[CH2]S(=O)C1C=CC=CC=C1: [CH2-]S(=O)C1C=CC=CC=C1, 1.820
[CH2]S(=O)CP: [CH2-]S(=O)CP, 1.913
[CH2]C(=O)N1CCN(C=O)CC1: [CH2-]C(=O)N1CCN(C=O)CC1, 1.991
CS(=O)[CH]P: CS(=O)[CH-]P, 2.058
CC(=O)CCC(=O)[C](O)C(F)(F)F: CC(=O)CCC(=O)[C-](O)C(F)(F)F, 2.412
COC(=O)CC(=O)C(=O)[CH]c1cccs1: COC(=O)CC(=O)C(=O)[CH-]c1cccs1, 2.588
[CH2]C(=O)OC(=O)C=CC(O)C#N: [CH2-]C(=O)OC(=O)C=CC(O)C#N, 2.674
[CH2]C(=O)CCC(=O)C(O)C(F)(F)F: [CH2-]C(=O)CCC(=O)C(O)C(F)(F)F, 2.858
CC(=O)OC(=O)C=C[C](O)C#N: CC(=O)OC(=O)C=C[C-](O)C#N, 2.962
CC(=O)[CH]CC(=O)C(O)C(F)(F)F: CC(=O)[CH-]CC(=O)C(O)C(F)(F)F, 2.966
CC(=O)C[CH]C(=O)C(O)C(F)(F)F: CC(=O)C[CH-]C(=O)C(O)C(F)(F)F, 2.992
[O]Cc1nc(C(=O)O)c[nH]1: O=C(O)c1c[nH]c(C[O-])n1, 3.122
O=C([N]C1CCCCO1)c1cccc2ccccc12: O=C([N-]C1CCCCO1)c1cccc2ccccc12, 3.125
CC(=O)CCC(=O)C([O])C(F)(F)F: CC(=O)CCC(=O)C([O-])C(F)(F)F, 3.154
NC[N]C(=O)c1cccc(C(=O)O)c1: NC[N-]C(=O)c1cccc(C(=O)O)c1, 3.265
COC(=O)[CH]C(=O)C(=O)Cc1cccs1: COC(=O)[CH-]C(=O)C(=O)Cc1cccs1, 3.303
[O]C(=O)c1c[nH]c(CO)n1: O=C([O-])c1c[nH]c(CO)n1, 3.453
CC(=O)OC(=O)C=CC([O])C#N: CC(=O)OC(=O)C=CC([O-])C#N, 3.574
O=C(O)C1=C[N]C(CO)=N1: O=C(O)c1c[n-]c(CO)n1, 3.753
NCNC(=O)c1cccc(C([O])=O)c1: NCNC(=O)c1cccc(C(=O)[O-])c1, 3.942